**Calculated geometry (gas phase, Å, at the energy minimum)**

**CO[C@@](O)(C[S@](C)=O)c1cccs1, C8H12O3S2**

25
C8H12O3S2
C 1.141 0.732 -0.796
H -2.682 1.105 1.273
H -2.017 -0.534 1.440
C -2.162 0.304 0.757
H 0.162 -2.918 -0.690
C 0.139 3.300 -1.048
H -0.752 2.924 -0.556
S 0.852 2.005 -2.058
H -0.778 0.018 -2.135
C -0.091 -0.071 -0.351
O -0.734 -0.659 -1.432
C 0.449 -2.518 0.269
H 1.847 0.039 -1.252
H 1.620 1.216 0.055
H 0.884 3.624 -0.322
O -0.246 1.501 -2.942
H 1.100 -4.349 1.336
H -2.743 -0.027 -0.101
H 1.614 -2.819 3.407
C 0.350 -1.188 0.561
C 1.231 -2.507 2.450
S 0.872 -0.856 2.167
H -0.091 4.112 -1.732
O -0.914 0.848 0.343
C 0.953 -3.280 1.359

Rotational constants (GHz): 1.276, 0.384, 0.376

**CO[C@@](O)(CS)B(O)O, C3H9BO4S**

18
C3H9BO4S
H -1.264 1.482 -1.194
B 1.007 0.695 0.306
H 1.584 2.415 0.973
O -1.312 -0.277 0.640
C -0.920 -0.671 1.945
H -1.833 -0.818 2.514
O 0.785 1.984 0.665
H -0.353 -1.603 1.923
H -0.323 0.108 2.426
O 0.281 -1.430 -0.592
H -1.668 -0.099 -1.873
C -0.855 0.518 -1.488
H 2.206 -0.785 0.149
H 0.776 -0.391 -2.932
O 2.223 0.123 0.464
S 0.360 0.871 -2.778
H -0.456 -1.977 -0.883
C -0.240 -0.145 -0.265

Rotational constants (GHz): 1.741, 1.082, 0.915

**CO[C@@](O)(CS)CCl, C4H9ClO2S**

17
C4H9ClO2S
C -1.256 1.133 0.070
O -0.140 -0.823 0.645
H -2.714 -0.665 0.516
H -1.233 1.405 1.121
C 1.254 1.011 -0.180
H 0.605 -2.622 1.158
S -2.833 0.350 -0.346
Cl 1.616 1.556 1.471
C -0.063 0.243 -0.262
H 1.057 -2.096 -0.477
C 0.910 -1.774 0.553
H 1.204 1.885 -0.820
H -1.012 -0.454 -1.768
O -0.096 -0.194 -1.591
H 2.071 0.378 -0.510
H 1.841 -1.371 0.955
H -1.212 2.038 -0.534

Rotational constants (GHz): 2.024, 0.920, 0.791

**CO[C@@](O)(CS)Oc1ccccc1, C9H12O3S**

25
C9H12O3S
H -1.369 2.426 1.480
H 0.894 -4.191 1.150
H 2.722 -0.498 -0.066
H -1.528 -0.905 -0.172
S 0.885 2.195 2.133
C -0.559 -1.324 0.046
H -1.474 2.277 -2.636
C -0.436 -2.627 0.521
O -1.649 1.335 -0.792
C 0.812 -3.178 0.786
H -0.951 0.718 1.632
O 0.596 0.722 -0.637
C 1.847 -1.108 0.110
H -0.943 0.579 -2.595
C 0.592 -0.561 -0.146
O -0.002 2.859 -0.756
H 0.813 3.086 -0.292
H -2.676 0.973 -2.485
H 1.574 1.067 1.920
C -1.674 1.294 -2.219
C -0.610 1.680 1.262
C 1.955 -2.414 0.570
H -1.329 -3.216 0.675
C -0.422 1.644 -0.252
H 2.933 -2.832 0.762

Rotational constants (GHz): 1.002, 0.555, 0.427